## Calculated conformers (isolated molecules, atoms numbered as in the SMILES, hydrogens last, ±0.4 kJ/mol)

### C=C[C@]1(/C=C/c2cnc(NCSC)o2)CC[C@@H]2CCCC[C@@H]2N1

conformer: shape | relative energy (kJ/mol)
- 1: C1-C2-C3-C4 -125°; C2-C3-C4-C5 12°; C4-C5-C6-C7 179°; N8-C9-N10-C11 -22°; C9-N10-C11-S12 -74° | 0.0
- 2: C1-C2-C3-C4 -134°; C2-C3-C4-C5 131°; C4-C5-C6-C7 -179°; N8-C9-N10-C11 21°; C9-N10-C11-S12 74° | 1.2
- 3: C1-C2-C3-C4 -134°; C2-C3-C4-C5 131°; C4-C5-C6-C7 -178°; N8-C9-N10-C11 156°; C9-N10-C11-S12 -72° | 8.7
- 4: C1-C2-C3-C4 -124°; C2-C3-C4-C5 -111°; C4-C5-C6-C7 -12°; N8-C9-N10-C11 -17°; C9-N10-C11-S12 170° | 10.5
- 5: C1-C2-C3-C4 -124°; C2-C3-C4-C5 -113°; C4-C5-C6-C7 15°; N8-C9-N10-C11 -24°; C9-N10-C11-S12 -72° | 11.6

### C=C[C@]1(/C=C\c2cnc(NCSC)o2)CC[C@H]2CCCC[C@H]2N1

- 1: C1-C2-C3-C4 -137°; C2-C3-C4-C5 79°; C4-C5-C6-C7 177°; N8-C9-N10-C11 153°; C9-N10-C11-S12 -86° | 0.0
- 2: C1-C2-C3-C4 -38°; C2-C3-C4-C5 158°; C4-C5-C6-C7 81°; N8-C9-N10-C11 -13°; C9-N10-C11-S12 -86°; C2 on C3 axial; C4 on C3 equatorial; C18 on C17 axial; C21 on C22 equatorial; C16 on C17 equatorial; N23 on C22 axial | 5.8
- 3: C1-C2-C3-C4 -118°; C2-C3-C4-C5 -65°; C4-C5-C6-C7 -173°; N8-C9-N10-C11 21°; C9-N10-C11-S12 95° | 12.5
- 4: C1-C2-C3-C4 -10°; C2-C3-C4-C5 -61°; C4-C5-C6-C7 175°; N8-C9-N10-C11 19°; C9-N10-C11-S12 94° | 12.8
- 5: C1-C2-C3-C4 -105°; C2-C3-C4-C5 -70°; C4-C5-C6-C7 -171°; N8-C9-N10-C11 15°; C9-N10-C11-S12 -159° | 22.0

### CO[C@H]1CC[C@@H](c2ccc(C)cc2)C1=O

- 1: C1-O2-C3-C4 174°; C5-C6-C7-C8 -118° | 0.0
- 2: C1-O2-C3-C4 174°; C5-C6-C7-C8 -178° | 4.3
- 3: C1-O2-C3-C4 163°; C5-C6-C7-C8 -86° | 7.3
- 4: C1-O2-C3-C4 164°; C5-C6-C7-C8 11° | 7.3
- 5: C1-O2-C3-C4 -71°; C5-C6-C7-C8 3° | 11.7

### O/N=C(\CC(F)F)c1ccccc1

- 1: H14-O1-N2-C3 -179°; N2-C3-C4-C5 -75°; C3-C4-C5-F6 178°; N2-C3-C8-C9 154° | 0.0
- 2: H14-O1-N2-C3 177°; N2-C3-C4-C5 77°; C3-C4-C5-F6 63°; N2-C3-C8-C9 148° | 3.8
- 3: H14-O1-N2-C3 178°; N2-C3-C4-C5 80°; C3-C4-C5-F6 -177°; N2-C3-C8-C9 -14° | 4.0

### C[C@H](O)[C@H]1C[C@H](OC(F)(F)F)[C@@]2(Oc3ccccc3)CC[C@@H]2N1

- 1: C1-C2-O3-H28 53°; C1-C2-C4-C5 75°; C5-C6-O7-C8 137°; C6-O7-C8-F9 57°; C6-C12-O13-C14 96°; C2 on C4 axial; O7 on C6 equatorial; O13 on C12 axial; C20 on C12 equatorial; C21 on C22 equatorial | 0.0
- 2: C1-C2-O3-H28 153°; C1-C2-C4-C5 51°; C5-C6-O7-C8 139°; C6-O7-C8-F9 56°; C6-C12-O13-C14 94° | 6.0
- 3: C1-C2-O3-H28 49°; C1-C2-C4-C5 179°; C5-C6-O7-C8 105°; C6-O7-C8-F9 64°; C6-C12-O13-C14 94° | 17.5
- 4: C1-C2-O3-H28 61°; C1-C2-C4-C5 -175°; C5-C6-O7-C8 136°; C6-O7-C8-F9 56°; C6-C12-O13-C14 94°; C2 on C4 axial; O7 on C6 equatorial; O13 on C12 axial; C20 on C12 equatorial; C21 on C22 equatorial | 21.0
- 5: C1-C2-O3-H28 61°; C1-C2-C4-C5 62°; C5-C6-O7-C8 105°; C6-O7-C8-F9 -177°; C6-C12-O13-C14 94°; hydrogen bond N23-H···O3 2.29 Å | 22.5

### C[C@H](O)[C@@H]1C[C@H](OC(F)(F)F)[C@]2(Oc3ccccc3)CC[C@H]2N1

- 1: C1-C2-O3-H28 51°; C1-C2-C4-C5 -173°; C5-C6-O7-C8 89°; C6-O7-C8-F9 63°; C6-C12-O13-C14 -77°; hydrogen bond N23-H···O3 2.28 Å | 0.0
- 2: C1-C2-O3-H28 -152°; C1-C2-C4-C5 -59°; C5-C6-O7-C8 92°; C6-O7-C8-F9 65°; C6-C12-O13-C14 -76°; hydrogen bond O3-H···N23 2.18 Å | 1.4
- 3: C1-C2-O3-H28 166°; C1-C2-C4-C5 -174°; C5-C6-O7-C8 90°; C6-O7-C8-F9 -177°; C6-C12-O13-C14 -76° | 1.7
- 4: C1-C2-O3-H28 50°; C1-C2-C4-C5 -173°; C5-C6-O7-C8 133°; C6-O7-C8-F9 -177°; C6-C12-O13-C14 -77°; hydrogen bond N23-H···O3 2.28 Å | 2.0
- 5: C1-C2-O3-H28 -153°; C1-C2-C4-C5 -59°; C5-C6-O7-C8 136°; C6-O7-C8-F9 63°; C6-C12-O13-C14 -75°; hydrogen bond O3-H···N23 2.19 Å | 3.0